Proton affinities, computed (gas phase, 298.15 K, ±0.02 eV)

**NCCCc1cccc(F)c1**

{"ion_formed": "[NH3+]CCCc1cccc(F)c1", "atom": "N", "proton_affinity_ev": 9.751}

**CC(=S)[N+](=O)[O-]**

{"ion_formed": "CC(=[SH+])[N+](=O)[O-]", "atom": "S", "proton_affinity_ev": 7.697}

**NC(=O)c1c[nH]c([N+](=O)[O-])n1**

{"ion_formed": "NC(=[OH+])c1c[nH]c([N+](=O)[O-])n1", "atom": "O", "proton_affinity_ev": 8.948}
{"ion_formed": "NC(=O)c1c[nH]c([N+](=O)[O-])[nH+]1", "atom": "N", "proton_affinity_ev": 8.841}